Reaction thermochemistry, calculated (isolated molecules, 298.15 K, ±0.7 kcal/mol)

| reaction | reaction enthalpy (kcal/mol) | ΔG (kcal/mol) | log10 K |
| --- | --- | --- | --- |
| NC(=O)N1CCC(Cl)([N+](=O)[O-])CC1 + Cl (hydrogen chloride) -> NC(=O)N1CCC([N+](=O)[O-])CC1 + ClCl (chlorine) | 27.6 | 26.5 | -19.4 |
| N (ammonia) + O=C(O)N1CCC([N+](=O)[O-])CC1 -> NC(=O)N1CCC([N+](=O)[O-])CC1 + O (water) | 1.6 | 1.7 | -1.2 |
| NC(=O)N1CCC(N)CC1 + 2 O (water) -> NC(=O)N1CCC([N+](=O)[O-])CC1 + 3 [H][H] (hydrogen) | 103.7 | 100.4 | -73.6 |
| NC(=O)N1CCC([N+](=O)[O-])C(Cl)C1 + Cl (hydrogen chloride) -> NC(=O)N1CCC([N+](=O)[O-])CC1 + ClCl (chlorine) | 29.6 | 29.0 | -21.2 |
| NC1CCN(Br)CC1Cl + Cl (hydrogen chloride) -> NC1CCN(Br)CC1 + ClCl (chlorine) | 30.8 | 30.1 | -22.1 |
| NC1CCN(Br)C(Cl)C1 + Cl (hydrogen chloride) -> NC1CCN(Br)CC1 + ClCl (chlorine) | 29.0 | 28.5 | -20.9 |
| CCCN1CCC(N)CC1 -> NC1CCN(C2CC2)CC1 + [H][H] (hydrogen) | 34.2 | 26.6 | -19.5 |
| CC(C)N1CCC(N)CC1 -> NC1CCN(C2CC2)CC1 + [H][H] (hydrogen) | 35.0 | 27.1 | -19.9 |
| NC1CCN(C2CC2)CC1Cl + Cl (hydrogen chloride) -> NC1CCN(C2CC2)CC1 + ClCl (chlorine) | 32.6 | 32.1 | -23.5 |
| NC1CCN(C2(Cl)CC2)CC1 + Cl (hydrogen chloride) -> NC1CCN(C2CC2)CC1 + ClCl (chlorine) | 33.6 | 32.9 | -24.1 |
| NC1CCN(Cc2ccccc2)CC1Cl + Cl (hydrogen chloride) -> NC1CCN(Cc2ccccc2)CC1 + ClCl (chlorine) | 31.0 | 30.1 | -22.0 |
| NC1CCN(Cc2ccccc2)C(Cl)C1 + Cl (hydrogen chloride) -> NC1CCN(Cc2ccccc2)CC1 + ClCl (chlorine) | 37.0 | 36.2 | -26.6 |
| NC1CCN(Cc2ccc([N+](=O)[O-])cc2)CC1 + O (water) -> NC1CCN(Cc2ccccc2)CC1 + O[N+](=O)[O-] (nitric acid) | 31.2 | 29.5 | -21.6 |
| NC1CCN(Cc2ccccc2Cl)CC1 + Cl (hydrogen chloride) -> NC1CCN(Cc2ccccc2)CC1 + ClCl (chlorine) | 29.0 | 28.1 | -20.6 |
| NC1CCN(Cc2cccc([N+](=O)[O-])c2)CC1 + O (water) -> NC1CCN(Cc2ccccc2)CC1 + O[N+](=O)[O-] (nitric acid) | 31.1 | 29.3 | -21.5 |
| CN1CCC(N)CC1 + Cc1ccccc1 (toluene) -> NC1CCN(Cc2ccccc2)CC1 + C (methane) | -4.3 | -1.3 | 1.0 |
| NC1CCN(Cc2cccc(Cl)c2)CC1 + Cl (hydrogen chloride) -> NC1CCN(Cc2ccccc2)CC1 + ClCl (chlorine) | 29.8 | 29.1 | -21.3 |
| NC1CCN(F)CC1Cl + Cl (hydrogen chloride) -> NC1CCN(F)CC1 + ClCl (chlorine) | 31.0 | 30.1 | -22.1 |
| NC1CCN(F)C(Cl)C1 + Cl (hydrogen chloride) -> NC1CCN(F)CC1 + ClCl (chlorine) | 28.8 | 28.3 | -20.7 |
| NC1CCN(N)CC1Cl + Cl (hydrogen chloride) -> NC1CCN(N)CC1 + ClCl (chlorine) | 30.5 | 29.8 | -21.9 |
| NN1CCC(N)(Cl)CC1 + Cl (hydrogen chloride) -> NC1CCN(N)CC1 + ClCl (chlorine) | 37.6 | 36.6 | -26.8 |
| NC1(Cl)CCN(O)CC1 + Cl (hydrogen chloride) -> NC1CCN(O)CC1 + ClCl (chlorine) | 37.1 | 36.0 | -26.4 |
| NC1CCN(O)C(Cl)C1 + Cl (hydrogen chloride) -> NC1CCN(O)CC1 + ClCl (chlorine) | 31.2 | 30.7 | -22.5 |
| NC1CCN([N+](=O)[O-])C(Cl)C1 + Cl (hydrogen chloride) -> NC1CCN([N+](=O)[O-])CC1 + ClCl (chlorine) | 31.7 | 30.9 | -22.7 |
| NC1(Cl)CCN([N+](=O)[O-])CC1 + Cl (hydrogen chloride) -> NC1CCN([N+](=O)[O-])CC1 + ClCl (chlorine) | 37.8 | 36.4 | -26.7 |